Enthalpies of homolysis, calculated (isolated molecules, 298.15 K, from a machine-learned potential, ±0.5 kcal/mol)

CS(=O)(=O)C=CC=CN:

| bond | radicals formed | enthalpy of homolysis (kcal/mol) |
| --- | --- | --- |
| C-C | [CH]=CS(C)(=O)=O + [CH]=CN | 121.7 |
| C-H | CS(=O)(=O)[C]=CC=CN + [H] | 112.5 |
| C-H | CS(=O)(=O)C=CC=[C]N + [H] | 108.8 |
| C-H | CS(=O)(=O)C=C[C]=CN + [H] | 107.6 |
| C-N | [CH]=CC=CS(C)(=O)=O + [NH2] | 106.7 |
| C-H | [CH2]S(=O)(=O)C=CC=CN + [H] | 103.4 |
| C-H | CS(=O)(=O)C=[C]C=CN + [H] | 98.6 |
| N-H | CS(=O)(=O)C=CC=C[NH] + [H] | 85.1 |
| C-S | C[S](=O)=O + [CH]=CC=CN | 84.8 |
| C-S | [CH3] + NC=CC=C[S](=O)=O | 71.1 |

CSC=CC=CN:

| bond | radicals formed | enthalpy of homolysis (kcal/mol) |
| --- | --- | --- |
| C-C | [CH]=CSC + [CH]=CN | 118.9 |
| C-H | CSC=CC=[C]N + [H] | 107.3 |
| C-N | [CH]=CC=CSC + [NH2] | 102.1 |
| C-H | CSC=C[C]=CN + [H] | 101.8 |
| C-H | CS[C]=CC=CN + [H] | 101.4 |
| C-H | CSC=[C]C=CN + [H] | 97.0 |
| C-H | [CH2]SC=CC=CN + [H] | 93.8 |
| C-S | C[S] + [CH]=CC=CN | 86.2 |
| N-H | CSC=CC=C[NH] + [H] | 79.0 |
| C-S | [CH3] + NC=CC=C[S] | 59.7 |